## Electron affinities of radicals, calculated (gas phase, 298.15 K, machine-learned potential, ±2 kJ/mol)

radical,anion,electron affinity (kJ/mol)
CP(C)CC(C[NH])B(O)O,CP(C)CC(C[NH-])B(O)O,108.1
CS(=O)C(C[NH])CCF,CS(=O)C(C[NH-])CCF,143.7
CS(=O)(=O)CC(C[NH])CN,CS(=O)(=O)CC(C[NH-])CN,152.9
CS(=O)[C](CN)CCF,CS(=O)[C-](CN)CCF,173.6
CS(=O)C(C[NH])Cc1ccncc1,CS(=O)C(C[NH-])Cc1ccncc1,178.2
CS(=O)[C](CN)Cc1ccncc1,CS(=O)[C-](CN)Cc1ccncc1,190.7
[CH2]S(=O)C(CN)CCF,[CH2-]S(=O)C(CN)CCF,193.3
[CH2]S(=O)C(CN)Cc1ccncc1,[CH2-]S(=O)C(CN)Cc1ccncc1,207.9
CS(=O)(=O)[CH]C(CN)CN,CS(=O)(=O)[CH-]C(CN)CN,222.5
[CH2]S(=O)(=O)CC(CN)CN,[CH2-]S(=O)(=O)CC(CN)CN,230.1
CP(C)CC(CN)B([O])O,CP(C)CC(CN)B([O-])O,315.8